**Computed conformers (gas phase, atoms numbered as in the SMILES, hydrogens last, ±0.004 eV)**

FC/C=C\CF

| conformer | shape | ΔE (eV) |
| --- | --- | --- |
| 1 | F1-C2-C3-C4 135°; C3-C4-C5-F6 -135° | 0.000 |
| 2 | F1-C2-C3-C4 164°; C3-C4-C5-F6 14° | 0.006 |
| 3 | F1-C2-C3-C4 45°; C3-C4-C5-F6 44° | 0.084 |

N#CC/C=C/CC(F)(F)F

| conformer | shape | ΔE (eV) |
| --- | --- | --- |
| 1 | C2-C3-C4-C5 -1°; C4-C5-C6-C7 118°; C5-C6-C7-F8 59° | 0.000 |
| 2 | C2-C3-C4-C5 -120°; C4-C5-C6-C7 122°; C5-C6-C7-F8 178° | 0.024 |
| 3 | C2-C3-C4-C5 125°; C4-C5-C6-C7 123°; C5-C6-C7-F8 59° | 0.039 |
| 4 | C2-C3-C4-C5 0°; C4-C5-C6-C7 0°; C5-C6-C7-F8 61° | 0.041 |
| 5 | C2-C3-C4-C5 120°; C4-C5-C6-C7 -2°; C5-C6-C7-F8 61° | 0.099 |

N#CC/C=C/CCc1ccccc1

| conformer | shape | ΔE (eV) |
| --- | --- | --- |
| 1 | C2-C3-C4-C5 -1°; C4-C5-C6-C7 -112°; C5-C6-C7-C8 64°; C6-C7-C8-C9 80° | 0.000 |
| 2 | C2-C3-C4-C5 1°; C4-C5-C6-C7 118°; C5-C6-C7-C8 -179°; C6-C7-C8-C9 90° | 0.026 |
| 3 | C2-C3-C4-C5 112°; C4-C5-C6-C7 101°; C5-C6-C7-C8 -68°; C6-C7-C8-C9 90° | 0.026 |
| 4 | C2-C3-C4-C5 4°; C4-C5-C6-C7 120°; C5-C6-C7-C8 64°; C6-C7-C8-C9 81° | 0.027 |
| 5 | C2-C3-C4-C5 120°; C4-C5-C6-C7 116°; C5-C6-C7-C8 61°; C6-C7-C8-C9 76° | 0.039 |

N#CC/C=C\CCc1ccccc1

| conformer | shape | ΔE (eV) |
| --- | --- | --- |
| 1 | C2-C3-C4-C5 135°; C4-C5-C6-C7 94°; C5-C6-C7-C8 -67°; C6-C7-C8-C9 96° | 0.000 |
| 2 | C2-C3-C4-C5 140°; C4-C5-C6-C7 -98°; C5-C6-C7-C8 70°; C6-C7-C8-C9 83° | 0.010 |
| 3 | C2-C3-C4-C5 -80°; C4-C5-C6-C7 -100°; C5-C6-C7-C8 70°; C6-C7-C8-C9 -94° | 0.027 |

N#CC/C=C/C[N+](=O)[O-]

| conformer | shape | ΔE (eV) |
| --- | --- | --- |
| 1 | C2-C3-C4-C5 -2°; C4-C5-C6-N7 112°; C5-C6-N7-O8 -106° | 0.000 |
| 2 | C2-C3-C4-C5 0°; C4-C5-C6-N7 0°; C5-C6-N7-O8 -89° | 0.004 |
| 3 | C2-C3-C4-C5 -124°; C4-C5-C6-N7 116°; C5-C6-N7-O8 64° | 0.019 |
| 4 | C2-C3-C4-C5 126°; C4-C5-C6-N7 121°; C5-C6-N7-O8 51° | 0.036 |
| 5 | C2-C3-C4-C5 118°; C4-C5-C6-N7 -7°; C5-C6-N7-O8 -92° | 0.082 |

N#CC/C=C\C[N+](=O)[O-]

| conformer | shape | ΔE (eV) |
| --- | --- | --- |
| 1 | C2-C3-C4-C5 -128°; C4-C5-C6-N7 -86°; C5-C6-N7-O8 77° | 0.000 |
| 2 | C2-C3-C4-C5 118°; C4-C5-C6-N7 89°; C5-C6-N7-O8 94° | 0.002 |
| 3 | C2-C3-C4-C5 -146°; C4-C5-C6-N7 93°; C5-C6-N7-O8 87° | 0.042 |
| 4 | C2-C3-C4-C5 136°; C4-C5-C6-N7 -112°; C5-C6-N7-O8 108° | 0.050 |